## Reaction energies (calculated, isolated molecules, 298.15 K, ±0.6 kcal/mol)

{"reaction": "CSc1nc(F)sc1Cl + Cl (hydrogen chloride) -> CSc1csc(F)n1 + ClCl (chlorine)", "type": "reverse of the chlorination of the aromatic ring", "delta_h_kcal_per_mol": 24.6, "delta_g_kcal_per_mol": 24.2}
{"reaction": "Fc1nc(SCCl)cs1 + Cl (hydrogen chloride) -> CSc1csc(F)n1 + ClCl (chlorine)", "type": "reverse of the chlorination of a saturated carbon", "delta_h_kcal_per_mol": 27.3, "delta_g_kcal_per_mol": 26.4}
{"reaction": "CS(=O)c1csc(F)n1 + O (water) -> CSc1csc(F)n1 + OO (hydrogen peroxide)", "type": "reverse of the oxidation of the sulfur atom with hydrogen peroxide", "delta_h_kcal_per_mol": 50.5, "delta_g_kcal_per_mol": 48.9}
{"reaction": "CSc1nc(F)sc1[N+](=O)[O-] + O (water) -> CSc1csc(F)n1 + O[N+](=O)[O-] (nitric acid)", "type": "reverse of the nitration of the aromatic ring with nitric acid", "delta_h_kcal_per_mol": 26.3, "delta_g_kcal_per_mol": 24.5}
{"reaction": "NC1CC=CCC1OP(=O)(O)O -> NC=COP(=O)(O)O + C=CC=C (1,3-butadiene)", "type": "reverse of the Diels-Alder reaction with 1,3-butadiene", "delta_h_kcal_per_mol": 43.3, "delta_g_kcal_per_mol": 28.2}
{"reaction": "NC(Cl)COP(=O)(O)O -> NC=COP(=O)(O)O + Cl (hydrogen chloride)", "type": "reverse of the addition of hydrogen chloride to the C=C bond", "delta_h_kcal_per_mol": 17.4, "delta_g_kcal_per_mol": 6.5}
{"reaction": "NCC(Br)OP(=O)(O)O -> NC=COP(=O)(O)O + Br (hydrogen bromide)", "type": "reverse of the addition of hydrogen bromide to the C=C bond", "delta_h_kcal_per_mol": 14.4, "delta_g_kcal_per_mol": 3.1}
{"reaction": "NCCOP(=O)(O)O -> NC=COP(=O)(O)O + [H][H] (hydrogen)", "type": "reverse of the hydrogenation of the C=C bond", "delta_h_kcal_per_mol": 28.6, "delta_g_kcal_per_mol": 19.7}
{"reaction": "C#CCO (hydroxymethylacetylene) + CO (methanol) -> C#CCOOC + [H][H] (hydrogen)", "type": "reverse of the reduction of the peroxide with hydrogen", "delta_h_kcal_per_mol": 67.6, "delta_g_kcal_per_mol": 71.2}
{"reaction": "C#CCOOCCl + Cl (hydrogen chloride) -> C#CCOOC + ClCl (chlorine)", "type": "reverse of the chlorination of a saturated carbon", "delta_h_kcal_per_mol": 30.5, "delta_g_kcal_per_mol": 29.8}
{"reaction": "C#CC(Cl)OOC + Cl (hydrogen chloride) -> C#CCOOC + ClCl (chlorine)", "type": "reverse of the chlorination of a saturated carbon", "delta_h_kcal_per_mol": 28.5, "delta_g_kcal_per_mol": 28.0}
{"reaction": "C#C (acetylene) + CCOOC -> C#CCOOC + C (methane)", "type": "reverse of the exchange of groups with methane", "delta_h_kcal_per_mol": -3.6, "delta_g_kcal_per_mol": -3.2}
{"reaction": "CS(=O)(=O)CC(N)(Cl)CS + Cl (hydrogen chloride) -> CS(=O)(=O)CC(N)CS + ClCl (chlorine)", "type": "reverse of the chlorination of a saturated carbon", "delta_h_kcal_per_mol": 31.6, "delta_g_kcal_per_mol": 30.8}
{"reaction": "CS(=O)(=O)CC(N)C(S)Cl + Cl (hydrogen chloride) -> CS(=O)(=O)CC(N)CS + ClCl (chlorine)", "type": "reverse of the chlorination of a saturated carbon", "delta_h_kcal_per_mol": 28.8, "delta_g_kcal_per_mol": 28.2}
{"reaction": "CC(N)CS + CS(C)(=O)=O (dimethyl sulfone) -> CS(=O)(=O)CC(N)CS + C (methane)", "type": "reverse of the exchange of groups with methane", "delta_h_kcal_per_mol": -3.4, "delta_g_kcal_per_mol": -0.9}
{"reaction": "CCS(C)(=O)=O + NCCS -> CS(=O)(=O)CC(N)CS + C (methane)", "type": "reverse of the exchange of groups with methane", "delta_h_kcal_per_mol": -6.3, "delta_g_kcal_per_mol": -3.0}
{"reaction": "CC(C)(C)CNC(Cl)Br + Cl (hydrogen chloride) -> CC(C)(C)CNCBr + ClCl (chlorine)", "type": "reverse of the chlorination of a saturated carbon", "delta_h_kcal_per_mol": 26.2, "delta_g_kcal_per_mol": 25.5}
{"reaction": "CC(C)(CCl)CNCBr + Cl (hydrogen chloride) -> CC(C)(C)CNCBr + ClCl (chlorine)", "type": "reverse of the chlorination of a saturated carbon", "delta_h_kcal_per_mol": 29.1, "delta_g_kcal_per_mol": 28.4}
{"reaction": "CC(C)(C)CNCN + Br (hydrogen bromide) -> CC(C)(C)CNCBr + N (ammonia)", "type": "reverse of the exchange of bromine for amino", "delta_h_kcal_per_mol": -8.1, "delta_g_kcal_per_mol": -8.7}
{"reaction": "CC(C)(C)CNCCl + Br (hydrogen bromide) -> CC(C)(C)CNCBr + Cl (hydrogen chloride)", "type": "reverse of the exchange of bromine for chlorine", "delta_h_kcal_per_mol": -2.7, "delta_g_kcal_per_mol": -2.7}
{"reaction": "NC(Cl)c1ncc[nH]1 + Cl (hydrogen chloride) -> NCc1ncc[nH]1 + ClCl (chlorine)", "type": "reverse of the chlorination of a saturated carbon", "delta_h_kcal_per_mol": 32.3, "delta_g_kcal_per_mol": 31.8}
{"reaction": "NCc1nc([N+](=O)[O-])c[nH]1 + O (water) -> NCc1ncc[nH]1 + O[N+](=O)[O-] (nitric acid)", "type": "reverse of the nitration of the aromatic ring with nitric acid", "delta_h_kcal_per_mol": 29.3, "delta_g_kcal_per_mol": 28.0}
{"reaction": "CN (methylamine) + Cc1ncc[nH]1 -> NCc1ncc[nH]1 + C (methane)", "type": "reverse of the exchange of groups with methane", "delta_h_kcal_per_mol": -5.7, "delta_g_kcal_per_mol": -3.1}
{"reaction": "NCc1ncc(Cl)[nH]1 + Cl (hydrogen chloride) -> NCc1ncc[nH]1 + ClCl (chlorine)", "type": "reverse of the chlorination of the aromatic ring", "delta_h_kcal_per_mol": 26.1, "delta_g_kcal_per_mol": 25.8}
{"reaction": "C#N (hydrogen cyanide) + COc1cc(C)no1 -> COc1cc(C#N)no1 + C (methane)", "type": "reverse of the exchange of groups with methane", "delta_h_kcal_per_mol": -1.5, "delta_g_kcal_per_mol": -0.9}
{"reaction": "COc1onc(C#N)c1Cl + Cl (hydrogen chloride) -> COc1cc(C#N)no1 + ClCl (chlorine)", "type": "reverse of the chlorination of the aromatic ring", "delta_h_kcal_per_mol": 22.0, "delta_g_kcal_per_mol": 22.0}
{"reaction": "COc1cc(C(N)=O)no1 -> COc1cc(C#N)no1 + O (water)", "type": "reverse of the addition of water to the C≡N bond", "delta_h_kcal_per_mol": 24.2, "delta_g_kcal_per_mol": 13.1}
{"reaction": "COc1onc(C#N)c1[N+](=O)[O-] + O (water) -> COc1cc(C#N)no1 + O[N+](=O)[O-] (nitric acid)", "type": "reverse of the nitration of the aromatic ring with nitric acid", "delta_h_kcal_per_mol": 19.6, "delta_g_kcal_per_mol": 18.5}
{"reaction": "NCCCN + N#N (nitrogen) -> [N-]=[N+]=NCCCN + [H][H] (hydrogen)", "type": "reverse of the reduction of the azide with hydrogen", "delta_h_kcal_per_mol": 75.4, "delta_g_kcal_per_mol": 76.9}
{"reaction": "[N-]=[N+]=NCC(Cl)CN + Cl (hydrogen chloride) -> [N-]=[N+]=NCCCN + ClCl (chlorine)", "type": "reverse of the chlorination of a saturated carbon", "delta_h_kcal_per_mol": 30.7, "delta_g_kcal_per_mol": 30.0}
{"reaction": "[N-]=[N+]=NCCC(N)Cl + Cl (hydrogen chloride) -> [N-]=[N+]=NCCCN + ClCl (chlorine)", "type": "reverse of the chlorination of a saturated carbon", "delta_h_kcal_per_mol": 36.0, "delta_g_kcal_per_mol": 35.3}
{"reaction": "NCCCn1ccnn1 -> [N-]=[N+]=NCCCN + C#C (acetylene)", "type": "reverse of the addition of acetylene to the azide", "delta_h_kcal_per_mol": 67.4, "delta_g_kcal_per_mol": 54.6}